Bond dissociation enthalpy by substituent, calculated (isolated molecules, 298.15 K, ±2 kJ/mol):

| substituent | molecule | product | bond dissociation enthalpy (kJ/mol) |
| --- | --- | --- | --- |
| phenyl | CN(C)CS(=O)(=O)NCc1ccccc1 | CN(C)CS(=O)(=O)[N]Cc1ccccc1 + [H] | 425.1 |
| methylthio | CSCNS(=O)(=O)CN(C)C | CSC[N]S(=O)(=O)CN(C)C + [H] | 426.0 |
| dimethylamino | CN(C)CNS(=O)(=O)CN(C)C | CN(C)C[N]S(=O)(=O)CN(C)C + [H] | 431.4 |
| methylsulfonyl | CN(C)CS(=O)(=O)NCS(C)(=O)=O | CN(C)CS(=O)(=O)[N]CS(C)(=O)=O + [H] | 436.2 |
| hydroxy | CN(C)CS(=O)(=O)NCO | CN(C)CS(=O)(=O)[N]CO + [H] | 451.4 |

| substituent | molecule | product | bond dissociation enthalpy (kJ/mol) |
| --- | --- | --- | --- |
| mercapto | O=Cc1cccc(OCS)c1 | O=Cc1[c]c(OCS)ccc1 + [H] | 475.5 |
| ethynyl | C#CCOc1cccc(C=O)c1 | C#CCOc1[c]c(C=O)ccc1 + [H] | 477.4 |
| fluoro | O=Cc1cccc(OCF)c1 | O=Cc1[c]c(OCF)ccc1 + [H] | 478.1 |
| carbamoyl | NC(=O)COc1cccc(C=O)c1 | NC(=O)COc1[c]c(C=O)ccc1 + [H] | 478.9 |
| carboxy | O=Cc1cccc(OCC(=O)O)c1 | O=Cc1[c]c(OCC(=O)O)ccc1 + [H] | 479.5 |

| substituent | molecule | product | bond dissociation enthalpy (kJ/mol) |
| --- | --- | --- | --- |
| phenyl | NN1CCN(c2ccccc2)CC1 | NN1[CH]CN(c2ccccc2)CC1 + [H] | 366.6 |
| acetyl | CC(=O)N1CCN(N)CC1 | CC(=O)N1C[CH]N(N)CC1 + [H] | 391.8 |
| hydroxy | NN1CCN(O)CC1 | NN1[CH]CN(O)CC1 + [H] | 392.2 |
| mercapto | NN1CCN(S)CC1 | NN1[CH]CN(S)CC1 + [H] | 392.8 |
| methylthio | CSN1CCN(N)CC1 | CSN1C[CH]N(N)CC1 + [H] | 393.7 |